# Geometry and vibrations, calculated (gas phase, Å, at the energy minimum)

## CC(C)(C)c1cc(F)[nH]n1, C7H11FN2

Vibrational wavenumbers, cm⁻¹: 26, 118, 179, 226, 272, 281, 290, 318, 324, 358, 409, 417, 488, 505, 569, 666, 711, 733, 788, 849, 950, 958, 965, 977, 1047, 1054, 1057, 1123, 1148, 1249, 1258, 1268, 1313, 1399, 1403, 1429, 1437, 1480, 1483, 1490, 1490, 1506, 1510, 1532, 1546, 1640, 3028, 3031, 3040, 3105, 3108, 3112, 3114, 3118, 3129, 3283, 3692
Zero-point energy: 4.773 eV
Entropy at 298.15 K (vibrations below 60 cm^-1 counted as 60): 404.1 J/(mol K)
Rotational constants (GHz): 2.864, 0.821, 0.741

21
CC(C)(C)c1cc(F)[nH]n1 C7H11FN2
C 0.706 0.168 0.368
H -0.528 -1.876 -1.499
N -2.703 0.387 -0.687
H 1.738 -0.578 -1.398
F -3.300 -1.333 -2.101
H 0.317 -1.190 2.018
H 0.519 2.308 0.674
H 1.029 -1.972 0.603
C 1.039 -1.067 1.210
N -1.643 0.855 0.015
H 0.024 1.343 2.059
C 0.749 1.412 1.250
H 1.520 1.174 -1.376
C -1.082 -1.041 -1.112
C -2.388 -0.732 -1.357
C -0.662 -0.003 -0.237
H -3.584 0.866 -0.664
H 2.032 -0.963 1.648
C 1.736 0.303 -0.757
H 2.736 0.419 -0.336
H 1.745 1.518 1.679

## CC(C)(C)c1cc([N+](=O)[O-])[nH]n1, C7H11N3O2

Vibrational wavenumbers, cm⁻¹: 22, 78, 122, 133, 206, 240, 243, 281, 291, 302, 342, 345, 444, 444, 479, 556, 562, 616, 647, 738, 765, 828, 847, 852, 952, 959, 967, 982, 1038, 1050, 1058, 1111, 1186, 1242, 1252, 1268, 1297, 1367, 1399, 1402, 1415, 1429, 1483, 1485, 1495, 1496, 1509, 1512, 1519, 1535, 1581, 1599, 3030, 3032, 3035, 3106, 3109, 3109, 3115, 3124, 3128, 3294, 3664
Zero-point energy: 5.066 eV
Entropy at 298.15 K (vibrations below 60 cm^-1 counted as 60): 440.3 J/(mol K)
Rotational constants (GHz): 2.297, 0.510, 0.459

23
CC(C)(C)c1cc([N+](=O)[O-])[nH]n1 C7H11N3O2
H -0.859 -0.441 -2.264
O 3.844 -2.031 -0.379
O 4.424 -0.741 1.279
H -2.385 1.915 -0.989
C -1.504 -0.638 -1.407
H -2.013 -1.048 1.254
C 1.211 -0.817 -0.314
C -1.176 0.289 -0.241
N 2.013 0.380 1.353
N 0.753 0.796 1.212
C -2.114 -0.011 0.932
H -0.698 1.982 -1.514
C -1.354 1.745 -0.677
H -1.395 -1.686 -1.125
N 3.624 -1.162 0.449
H -1.122 2.422 0.143
C 2.319 -0.578 0.462
H -1.887 0.634 1.778
H -2.536 -0.481 -1.720
C 0.249 0.076 0.199
H 1.131 -1.526 -1.116
H 2.623 0.763 2.054
H -3.148 0.156 0.632

## CC(C)c1cc(-c2ccccc2)[nH]n1, C12H14N2

Vibrational wavenumbers, cm⁻¹: 20, 48, 73, 87, 146, 187, 232, 262, 279, 306, 354, 398, 410, 445, 488, 510, 542, 626, 640, 695, 706, 710, 733, 774, 814, 858, 907, 931, 933, 975, 982, 989, 995, 1006, 1017, 1050, 1061, 1100, 1103, 1142, 1161, 1174, 1200, 1204, 1223, 1292, 1325, 1347, 1353, 1356, 1402, 1419, 1438, 1461, 1488, 1493, 1497, 1502, 1509, 1519, 1541, 1612, 1631, 1662, 3030, 3032, 3059, 3102, 3109, 3118, 3120, 3175, 3184, 3192, 3200, 3211, 3256, 3679
Zero-point energy: 6.435 eV
Entropy at 298.15 K (vibrations below 60 cm^-1 counted as 60): 467.0 J/(mol K)
Rotational constants (GHz): 1.957, 0.322, 0.298

28
CC(C)c1cc(-c2ccccc2)[nH]n1 C12H14N2
H 2.379 -1.189 0.432
H 1.097 -2.547 1.929
H -1.876 0.566 4.352
C -0.766 -1.269 4.452
C -0.676 0.214 -3.732
C -1.222 -0.114 3.825
H -0.784 0.620 -4.737
H 0.207 2.814 -3.933
C 0.022 -0.686 1.832
H -1.163 1.088 2.047
H -1.207 0.732 -0.514
C 0.297 2.389 -2.934
N 1.804 -0.346 -1.327
C -0.216 0.313 -0.551
N 1.621 -0.747 -0.054
H 0.432 -3.039 4.246
C 0.495 0.877 -3.009
H 1.134 2.869 -2.428
C 0.468 -1.848 2.465
C 0.428 -0.367 0.463
C 0.681 0.294 -1.643
C 0.081 -2.134 3.769
H -1.070 -1.494 5.464
C -0.828 0.179 2.526
H -1.609 0.393 -3.195
H -0.531 -0.863 -3.807
H 1.413 0.667 -3.559
H -0.613 2.630 -2.383

## CC(C)c1cc(C#N)[nH]n1, C7H9N3

Vibrational wavenumbers, cm⁻¹: 22, 92, 119, 186, 218, 233, 270, 316, 399, 475, 478, 527, 536, 562, 681, 687, 733, 833, 909, 935, 976, 993, 1041, 1069, 1142, 1164, 1183, 1210, 1294, 1340, 1353, 1404, 1422, 1432, 1466, 1493, 1495, 1498, 1511, 1526, 1595, 2287, 3034, 3035, 3064, 3106, 3113, 3122, 3124, 3273, 3674
Zero-point energy: 4.194 eV
Entropy at 298.15 K (vibrations below 60 cm^-1 counted as 60): 404.7 J/(mol K)
Rotational constants (GHz): 3.307, 0.717, 0.674

19
CC(C)c1cc(C#N)[nH]n1 C7H9N3
C 0.155 0.470 1.147
N -1.813 0.056 0.114
N -2.028 0.559 1.335
H 0.384 1.441 -2.167
H 0.371 -2.549 -0.522
C -0.873 0.823 1.995
H 1.384 -2.169 -1.919
C 0.134 -0.525 -1.274
H 1.801 -1.535 -0.328
C 0.977 0.554 -1.950
C -0.861 1.363 3.308
H 1.395 0.180 -2.884
H -0.693 -0.793 -1.933
H 1.808 0.850 -1.307
C 0.969 -1.772 -0.993
H 1.208 0.549 1.351
N -0.865 1.803 4.379
H -2.966 0.699 1.663
C -0.488 -0.005 -0.016